**Computed geometry and vibrations of CC(=O)N[C@H]1CCCC[C@@H]2NCCC[C@@H]21, C12H22N2O (isolated molecules, Å, at the energy minimum)**

Vibrational wavenumbers, cm⁻¹: 46, 51, 62, 72, 128, 146, 170, 220, 244, 272, 282, 311, 331, 367, 398, 413, 426, 456, 477, 510, 530, 549, 622, 647, 673, 775, 799, 823, 849, 851, 890, 896, 941, 962, 966, 984, 995, 1002, 1009, 1050, 1059, 1075, 1094, 1099, 1118, 1127, 1152, 1170, 1179, 1193, 1208, 1224, 1243, 1266, 1270, 1296, 1303, 1315, 1342, 1344, 1355, 1364, 1376, 1386, 1391, 1399, 1401, 1402, 1408, 1417, 1427, 1477, 1485, 1486, 1489, 1494, 1495, 1497, 1500, 1504, 1516, 1542, 1739, 2945, 2990, 3013, 3018, 3021, 3022, 3026, 3034, 3038, 3047, 3053, 3062, 3066, 3074, 3076, 3083, 3090, 3091, 3129, 3159, 3525, 3643
Zero-point energy: 211.6 kcal/mol
Entropy at 298.15 K (vibrations below 60 cm^-1 counted as 60): 505.1 J/(mol K)
Rotational constants (GHz): 0.880, 0.422, 0.314

37
CC(=O)N[C@H]1CCCC[C@@H]2NCCC[C@@H]21
C 0.7758 3.7834 2.5089
C 0.5376 3.0444 1.2141
O 0.3568 3.6273 0.1573
N 0.5589 1.6903 1.2981
C 0.4265 0.8482 0.1176
C 1.7329 0.8057 -0.6836
C 1.5040 0.5951 -2.1799
C 1.0594 -0.8011 -2.6037
C -0.1592 -1.3452 -1.8612
C 0.1605 -1.6596 -0.3874
N -0.4807 -2.8638 0.1468
C -1.9315 -2.7654 0.2542
C -2.2678 -1.6877 1.2681
C -1.6431 -0.3702 0.8315
C -0.1405 -0.5027 0.5719
H 0.1566 4.6751 2.5182
H 1.8186 4.0955 2.5448
H 0.5621 3.1772 3.3873
H 0.7555 1.2597 2.1837
H -0.3115 1.3489 -0.5142
H 2.4139 0.0533 -0.2746
H 2.2122 1.7761 -0.5549
H 0.7584 1.3262 -2.5049
H 2.4241 0.8401 -2.7137
H 0.8536 -0.7866 -3.6759
H 1.8873 -1.5021 -2.4580
H -0.9969 -0.6481 -1.9526
H -0.4775 -2.2723 -2.3455
H 1.2332 -1.8630 -0.3358
H -0.2305 -3.6527 -0.4344
H -2.3131 -3.7335 0.5772
H -2.4154 -2.5226 -0.7042
H -1.8714 -1.9866 2.2406
H -3.3493 -1.5822 1.3641
H -1.8154 0.4114 1.5734
H -2.1294 -0.0341 -0.0899
H 0.3452 -0.7784 1.5164